Distorted molecules: computed positions (Å) and forces (meV/Å, ±9); atoms in the order of the SMILES, hydrogens last

CC(=O)Nc1ccc[nH]1:

Energy above the relaxed shape: 796 meV

atom x y z Fx Fy Fz
C1 0.784 2.905 -0.615 -1917 2625 1193
C2 0.343 1.720 0.126 61 -1674 3021
O3 0.214 1.678 1.382 137 665 -2308
N4 0.192 0.585 -0.593 511 57 -4565
C5 -0.120 -0.686 -0.152 -654 -941 -542
C6 -0.341 -1.907 -0.851 1352 3014 -1225
C7 -0.597 -2.871 0.097 -592 -1556 -753
C8 -0.627 -2.302 1.295 -241 2596 3585
N9 -0.338 -0.892 1.143 -709 -3561 1402
H10 1.800 3.161 -0.388 474 9 -10
H11 0.120 3.773 -0.244 1170 -1166 -264
H12 0.564 2.896 -1.649 216 -423 -1186
H13 0.350 0.612 -1.679 -408 222 3107
H14 -0.192 -2.004 -1.920 -117 -138 231
H15 -0.832 -3.891 -0.110 20 -353 -18
H16 -0.929 -2.662 2.308 502 287 -1264
H17 -0.320 -0.237 1.905 196 336 -405

C[C@H](CC1CC1)OC(=O)CC(F)(F)F:

Energy above the relaxed shape: 643 meV

atom x y z Fx Fy Fz
C1 1.648 1.922 -1.158 2441 -1448 -711
C2 0.706 0.820 -0.875 -837 -1232 2154
C3 -0.767 1.151 -1.075 534 -510 -956
C4 -1.715 0.032 -0.743 -289 -172 -2728
C5 -1.916 -1.095 -1.781 -118 -126 1386
C6 -2.994 -0.111 -1.553 -753 705 877
O7 0.765 0.535 0.613 1074 -585 -683
C8 1.782 -0.323 1.003 -5358 3169 3583
O9 2.572 -0.791 0.334 4281 -2455 -3791
C10 1.656 -0.560 2.501 -1709 1291 473
C11 0.653 -1.654 2.850 891 -82 -509
F12 0.680 -1.900 4.166 -321 148 -206
F13 0.978 -2.810 2.233 -151 298 166
F14 -0.581 -1.344 2.473 -180 -50 305
H15 1.472 2.775 -0.591 -783 1597 837
H16 1.640 2.131 -2.220 11 291 -215
H17 2.709 1.632 -0.883 -1185 58 -474
H18 0.978 -0.134 -1.343 -42 388 -150
H19 -0.866 1.396 -2.135 -158 63 -64
H20 -0.986 2.047 -0.529 -215 506 431
H21 -1.764 -0.256 0.241 -73 -603 2066
H22 -1.364 -1.013 -2.675 524 17 -844
H23 -2.070 -2.111 -1.416 134 357 -90
H24 -3.923 -0.378 -1.028 673 -118 -249
H25 -3.166 0.666 -2.277 65 43 -327
H26 2.585 -0.864 2.887 1216 -402 415
H27 1.326 0.386 3.031 329 -1149 -693

C/N=C/C=C/C(C)=O:

Energy above the relaxed shape: 1950 meV

atom x y z Fx Fy Fz
C1 -0.311 -3.590 1.090 15 -13 -27
N2 0.151 -2.237 1.310 -2 -22 31
C3 -0.133 -1.377 0.415 -1 -9 -4
C4 0.288 0.009 0.547 -56 -211 -14
C5 0.019 0.932 -0.387 253 -872 929
C6 0.459 2.346 -0.236 -302 -3338 997
C7 -0.009 2.975 -1.428 3015 8349 1888
O8 1.074 2.721 0.740 -175 717 -667
H9 0.549 -4.258 1.084 -2 2 4
H10 -0.943 -3.887 1.924 -10 -2 18
H11 -0.867 -3.711 0.154 -1 2 1
H12 -0.701 -1.644 -0.486 16 10 19
H13 0.840 0.284 1.437 0 3 -5
H14 -0.532 0.664 -1.282 21 -14 49
H15 -0.984 3.287 -1.502 -2514 -323 -281
H16 0.537 2.914 -2.294 943 -1158 -2103
H17 0.456 4.276 -1.150 -1199 -3124 -837

CS(=O)(=O)CNC(=O)CC#N:

Energy above the relaxed shape: 1661 meV

atom x y z Fx Fy Fz
C1 1.400 -1.328 -1.516 1752 1107 1662
S2 2.129 0.157 -0.631 -150 -1040 852
O3 3.512 -0.037 -0.232 -1100 -256 -637
O4 1.747 1.323 -1.358 -53 533 -477
C5 1.187 0.192 0.950 -607 3006 -2413
N6 -0.167 0.623 0.757 -1986 -5057 1159
C7 -1.240 -0.396 0.779 5527 2919 -1405
O8 -0.897 -1.528 0.824 -247 -2421 754
C9 -2.561 0.040 0.451 -3495 2512 1607
C10 -2.695 1.569 0.316 1266 -13427 908
N11 -2.831 2.639 0.283 -1329 11442 -495
H12 1.642 -2.129 -0.767 -584 380 -1206
H13 0.347 -1.088 -1.670 257 -320 45
H14 2.008 -1.342 -2.431 -412 -383 245
H15 1.698 0.942 1.503 701 521 481
H16 1.283 -0.715 1.391 -73 -2704 1338
H17 -0.418 1.512 0.526 -219 2852 -574
H18 -2.906 -0.384 -0.485 -43 -358 135
H19 -3.218 -0.308 1.360 796 693 -1979

OCc1cc[nH]n1:

Energy above the relaxed shape: 1091 meV

atom x y z Fx Fy Fz
O1 -1.390 -2.119 0.197 -316 -1288 -739
C2 -1.604 -0.753 0.001 1602 -337 3267
C3 -0.235 -0.112 0.012 -1406 3429 -106
C4 0.045 1.369 0.066 -4362 -4007 171
C5 1.331 1.333 -0.022 5374 6959 -512
N6 1.818 0.130 -0.146 3076 196 -42
N7 0.902 -0.743 -0.094 -3269 -3947 -113
H8 -0.465 -2.282 -0.005 17 -218 -78
H9 -2.150 -0.500 0.940 224 685 -781
H10 -2.201 -0.479 -0.822 -527 71 -1309
H11 -0.701 2.123 0.164 131 462 -13
H12 1.988 2.298 -0.094 -940 -2286 273
H13 2.760 -0.189 -0.172 397 284 -17

CC(=O)C#CCC(F)F:

Energy above the relaxed shape: 695 meV

atom x y z Fx Fy Fz
C1 2.393 1.935 -0.158 -11 -2 34
C2 1.649 1.193 0.914 34 -11 33
O3 2.039 1.103 2.057 6 20 -38
C4 0.402 0.560 0.501 10862 5440 3734
C5 -0.549 0.087 0.172 -13090 -6659 -4427
C6 -1.871 -0.622 -0.233 1740 923 558
C7 -1.712 -2.127 -0.219 172 127 71
F8 -0.850 -2.511 -1.191 1 -18 -15
F9 -2.912 -2.696 -0.496 1 37 -4
H10 3.285 2.386 0.265 21 10 -5
H11 2.661 1.245 -0.958 -5 -2 -3
H12 1.749 2.700 -0.591 0 -4 0
H13 -2.661 -0.362 0.470 139 69 19
H14 -2.190 -0.330 -1.233 148 77 56
H15 -1.351 -2.521 0.729 -18 -9 -12